Electron affinities of radicals (calculated, gas phase, 298.15 K, ±2 kJ/mol)

{"radical": "[CH2]C(=O)n1nc(C(N)(CS)c2nnn[nH]2)c2c1NCC2", "anion": "[CH2-]C(=O)n1nc(C(N)(CS)c2nnn[nH]2)c2c1NCC2", "electron_affinity_kj_per_mol": 279.4}
{"radical": "CC(=O)n1nc(C(N)(C[S])c2nnn[nH]2)c2c1NCC2", "anion": "CC(=O)n1nc(C(N)(C[S-])c2nnn[nH]2)c2c1NCC2", "electron_affinity_kj_per_mol": 301.5}
{"radical": "CC(=O)n1nc(C(N)(CS)C2=NN=N[N]2)c2c1NCC2", "anion": "CC(=O)n1nc(C(N)(CS)c2nnn[n-]2)c2c1NCC2", "electron_affinity_kj_per_mol": 425.0}
{"radical": "CC(=O)n1nc(C(N)(CS)c2nnn[nH]2)c2c1[N]CC2", "anion": "CC(=O)n1nc(C(N)(CS)c2nnn[nH]2)c2c1[N-]CC2", "electron_affinity_kj_per_mol": 258.3}
{"radical": "[N-]=[N+]=CC(=O)[CH]c1ccc([N+](=O)[O-])cc1", "anion": "[N-]=[N+]=CC(=O)[CH-]c1ccc([N+](=O)[O-])cc1", "electron_affinity_kj_per_mol": 285.6}
{"radical": "[CH2]S(=O)(=O)CC(=O)Nc1ccccc1", "anion": "[CH2-]S(=O)(=O)CC(=O)Nc1ccccc1", "electron_affinity_kj_per_mol": 274.7}
{"radical": "CS(=O)(=O)[CH]C(=O)Nc1ccccc1", "anion": "CS(=O)(=O)[CH-]C(=O)Nc1ccccc1", "electron_affinity_kj_per_mol": 317.5}
{"radical": "CS(=O)(=O)CC(=O)[N]c1ccccc1", "anion": "CS(=O)(=O)CC(=O)[N-]c1ccccc1", "electron_affinity_kj_per_mol": 310.6}
{"radical": "C=CC([NH])CC(C=C)S(C)=O", "anion": "C=CC([NH-])CC(C=C)S(C)=O", "electron_affinity_kj_per_mol": 159.7}
{"radical": "C=C[C](CC(N)C=C)S(C)=O", "anion": "C=C[C-](CC(N)C=C)S(C)=O", "electron_affinity_kj_per_mol": 178.0}
{"radical": "[CH2]S(=O)C(C=C)CC(N)C=C", "anion": "C=CC(N)CC(C=C)S([CH2-])=O", "electron_affinity_kj_per_mol": 190.7}